Proton affinities of O=CCCC(Br)CCO (calculated, isolated molecules, 298.15 K, from a machine-learned potential, ±0.5 kcal/mol):

ion formed: atom, proton affinity (kcal/mol)
O=CCCC(Br)CC[OH2+]: O, 204.2
OCCC(Br)CCC=[OH+]: O, 202.5